Reaction energies, calculated (gas phase, 298.15 K, machine-learned potential, ±0.03 eV)

| reaction | type | reaction enthalpy (eV) | ΔG (eV) |
| --- | --- | --- | --- |
| CC(=O)Oc1nc(C(C)C)co1 + water, O = acetic acid, CC(=O)O + CC(C)c1coc(O)n1 | hydrolysis of the C(=O)-O bond | -0.272 | -0.331 |
| C=CC(SC=CCOC)C(C)C + water, O = COCC=CSC(CCO)C(C)C | addition of water to the C=C bond | -0.361 | 0.193 |
| CCOc1cccc(OC(C)=O)c1 + chlorine, ClCl = CCOc1ccc(Cl)c(OC(C)=O)c1 + hydrogen chloride, Cl | chlorination of the aromatic ring | -1.216 | -1.185 |
| NC(=O)C1CCOC1 + water, O = ammonia, N + O=C(O)C1CCOC1 | hydrolysis of the C(=O)-N bond | 0.086 | 0.084 |
| C=COC(C=CC(F)F)C(=O)O + hydrogen bromide, Br = O=C(O)C(C=CC(F)F)OCCBr | addition of hydrogen bromide to the C=C bond | -0.597 | -0.122 |
| CN(CC(C)(C)C)C(=O)CC1CC1 + methane, C = isobutane, CC(C)C + CCN(C)C(=O)CC1CC1 | exchange of groups with methane | 0.217 | 0.094 |
| CN(C)c1nc(O)c[nH]1 + chlorine, ClCl = CN(CCl)c1nc(O)c[nH]1 + hydrogen chloride, Cl | chlorination of a saturated carbon | -1.439 | -1.403 |
| C=Cc1cocc1Br + chlorine, ClCl = C=Cc1c(Br)coc1Cl + hydrogen chloride, Cl | chlorination of the aromatic ring | -1.164 | -1.143 |
| Nc1cc(Br)ccn1 + chlorine, ClCl = Nc1cc(Br)c(Cl)cn1 + hydrogen chloride, Cl | chlorination of the aromatic ring | -1.135 | -1.113 |
| CC(C)(C)CNC(=O)OCN + water, O = CC(C)(C)CN + NCOC(=O)O | hydrolysis of the C(=O)-N bond | 0.487 | 0.404 |
| CC(=O)Oc1cccnc1C(C)=O + chlorine, ClCl = CC(=O)Oc1cccnc1C(=O)CCl + hydrogen chloride, Cl | chlorination of a saturated carbon | -1.062 | -1.033 |
| C=C(C)C1CCC(C=O)C1 + chlorine, ClCl = C=C(C)C1CC(C=O)CC1Cl + hydrogen chloride, Cl | chlorination of a saturated carbon | -1.368 | -1.338 |